Calculated conformers (isolated molecules, atoms numbered as in the SMILES, hydrogens last, ±0.4 kJ/mol):

C=C[C@@H](O)CC(=O)CC(C)(C)C

{"conformer": "1", "shape": "C1-C2-C3-O4 -2°; C2-C3-O4-H17 -174°; C2-C3-C5-C6 176°; C3-C5-C6-O7 6°; C5-C6-C8-C9 178°; hydrogen bond O4-H···O7 2.09 Å", "energy_above_the_lowest_kj_per_mol": 0.0}
{"conformer": "2", "shape": "C1-C2-C3-O4 133°; C2-C3-O4-H17 -180°; C2-C3-C5-C6 179°; C3-C5-C6-O7 12°; C5-C6-C8-C9 104°; hydrogen bond O4-H···O7 2.03 Å", "energy_above_the_lowest_kj_per_mol": 1.1}
{"conformer": "3", "shape": "C1-C2-C3-O4 -134°; C2-C3-O4-H17 -170°; C2-C3-C5-C6 179°; C3-C5-C6-O7 2°; C5-C6-C8-C9 179°; hydrogen bond O4-H···O7 2.10 Å", "energy_above_the_lowest_kj_per_mol": 4.4}
{"conformer": "4", "shape": "C1-C2-C3-O4 126°; C2-C3-O4-H17 69°; C2-C3-C5-C6 -62°; C3-C5-C6-O7 -23°; C5-C6-C8-C9 168°; hydrogen bond O4-H···O7 2.04 Å", "energy_above_the_lowest_kj_per_mol": 5.1}

C=CO[C@@H](/C=C/c1ccc(C)cc1)C1CC1

{"conformer": "1", "shape": "C1-C2-O3-C4 -8°; C2-O3-C4-C5 81°; O3-C4-C5-C6 6°; C5-C6-C7-C8 -9°; O3-C4-C14-C15 81°", "energy_above_the_lowest_kj_per_mol": 0.0}
{"conformer": "2", "shape": "C1-C2-O3-C4 0°; C2-O3-C4-C5 78°; O3-C4-C5-C6 137°; C5-C6-C7-C8 174°; O3-C4-C14-C15 149°", "energy_above_the_lowest_kj_per_mol": 2.6}
{"conformer": "3", "shape": "C1-C2-O3-C4 -8°; C2-O3-C4-C5 83°; O3-C4-C5-C6 6°; C5-C6-C7-C8 -174°; O3-C4-C14-C15 35°", "energy_above_the_lowest_kj_per_mol": 2.9}
{"conformer": "4", "shape": "C1-C2-O3-C4 -179°; C2-O3-C4-C5 68°; O3-C4-C5-C6 -121°; C5-C6-C7-C8 7°; O3-C4-C14-C15 152°", "energy_above_the_lowest_kj_per_mol": 3.3}
{"conformer": "5", "shape": "C1-C2-O3-C4 10°; C2-O3-C4-C5 145°; O3-C4-C5-C6 -125°; C5-C6-C7-C8 11°; O3-C4-C14-C15 -46°", "energy_above_the_lowest_kj_per_mol": 5.4}